Reaction enthalpies from bond strengths, calculated (gas phase, 298.15 K, bond dissociation enthalpies in kJ/mol, machine-learned potential, ±3 kJ/mol):

N#Cc1ccc(N2C(=O)CC(=O)NC2=O)cc1 + ammonia (N) → N#CN + O=C1CC(=O)N(c2ccccc2)C(=O)N1
Broken: C-C in N#Cc1ccc(N2C(=O)CC(=O)NC2=O)cc1 557.2, N-H in ammonia (N) 448.6
Formed: C-N in N#CN 489.3, C-H in O=C1CC(=O)N(c2ccccc2)C(=O)N1 474.1
ΔH = 1005.8 - 963.4 = 42.4 kJ/mol

O=C1CC(=O)N(C(=O)O)C(=O)N1 + hydrogen chloride (Cl) → O=C1NC(=O)N(C(=O)O)C(=O)C1Cl + hydrogen ([H][H])
Broken: C-H in O=C1CC(=O)N(C(=O)O)C(=O)N1 386.7, Cl-H in hydrogen chloride (Cl) 431.1
Formed: C-Cl in O=C1NC(=O)N(C(=O)O)C(=O)C1Cl 284.9, H-H in hydrogen ([H][H]) 435.4
ΔH = 817.8 - 720.3 = 97.5 kJ/mol